# Deprotonation enthalpies of Cc1cc(CO)n[nH]1, computed (isolated molecules, 298.15 K, from a machine-learned potential, ±0.5 kcal/mol)

ion formed,atom,deprotonation enthalpy (kcal/mol)
Cc1cc(CO)n[n-]1,N,348.0
Cc1cc(C[O-])n[nH]1,O,376.8